Calculated vibrations (isolated molecules, harmonic)

NCc1cccn1[C@H](O)c1nsc(Cl)n1, C8H9ClN4OS:

Vibrational wavenumbers, cm⁻¹: 19, 41, 65, 117, 147, 162, 213, 252, 265, 269, 311, 325, 338, 375, 419, 485, 541, 562, 625, 633, 668, 696, 715, 727, 764, 806, 819, 831, 862, 876, 895, 907, 987, 997, 1034, 1047, 1092, 1102, 1161, 1176, 1205, 1247, 1269, 1291, 1318, 1340, 1380, 1420, 1435, 1443, 1473, 1510, 1521, 1529, 1546, 1601, 1646, 3035, 3087, 3090, 3239, 3254, 3271, 3371, 3496, 3586
Zero-point energy: 466.1 kJ/mol
Entropy at 298.15 K (vibrations below 60 cm^-1 counted as 60): 483.7 J/(mol K)
Rotational constants (GHz): 0.794, 0.332, 0.285

NCc1ccn(B(O)O)n1, C4H8BN3O2:

Vibrational wavenumbers, cm⁻¹: 33, 80, 118, 142, 180, 249, 326, 356, 416, 486, 503, 600, 621, 658, 676, 692, 753, 796, 880, 894, 910, 970, 1016, 1024, 1064, 1071, 1102, 1142, 1190, 1260, 1331, 1373, 1387, 1432, 1469, 1494, 1502, 1507, 1584, 1667, 3066, 3118, 3257, 3278, 3496, 3580, 3782, 3883
Zero-point energy: 373.3 kJ/mol
Entropy at 298.15 K (vibrations below 60 cm^-1 counted as 60): 406.0 J/(mol K)
Rotational constants (GHz): 3.114, 0.759, 0.642

NCc1ccnc(C(=O)Nc2cnc(NCn3cnnc3)cn2)n1, C13H14N10O:

Vibrational wavenumbers, cm⁻¹: 13, 23, 31, 34, 42, 58, 67, 74, 102, 116, 145, 169, 185, 190, 217, 237, 277, 303, 321, 358, 392, 421, 430, 439, 458, 499, 532, 548, 568, 598, 625, 647, 654, 689, 700, 716, 730, 755, 787, 822, 826, 834, 852, 854, 880, 884, 910, 918, 953, 954, 958, 985, 1006, 1012, 1017, 1033, 1040, 1088, 1100, 1112, 1131, 1178, 1182, 1193, 1213, 1222, 1226, 1243, 1274, 1283, 1303, 1316, 1331, 1350, 1365, 1392, 1401, 1411, 1428, 1435, 1481, 1491, 1493, 1499, 1524, 1525, 1564, 1570, 1601, 1602, 1631, 1645, 1668, 1765, 3029, 3044, 3080, 3129, 3167, 3184, 3233, 3248, 3264, 3272, 3516, 3565, 3591, 3605
Zero-point energy: 765.9 kJ/mol
Entropy at 298.15 K (vibrations below 60 cm^-1 counted as 60): 637.8 J/(mol K)
Rotational constants (GHz): 1.311, 0.060, 0.058

NCc1ccnc(NCB(O)O)c1CC(=O)[C@H]1CCC[C@@H]1/C=N\O, C15H23BN4O4:

Vibrational wavenumbers, cm⁻¹: 28, 32, 34, 55, 65, 77, 87, 96, 109, 124, 136, 158, 173, 182, 211, 225, 232, 246, 250, 273, 285, 294, 336, 358, 381, 392, 403, 429, 458, 490, 512, 519, 533, 546, 564, 577, 590, 596, 637, 667, 676, 689, 703, 720, 752, 774, 785, 820, 835, 852, 865, 885, 898, 904, 915, 922, 933, 941, 944, 961, 972, 982, 1004, 1032, 1042, 1066, 1072, 1085, 1090, 1104, 1105, 1126, 1137, 1152, 1170, 1209, 1213, 1234, 1246, 1256, 1271, 1272, 1287, 1298, 1308, 1332, 1335, 1346, 1350, 1358, 1363, 1368, 1377, 1389, 1394, 1399, 1428, 1441, 1450, 1456, 1458, 1491, 1497, 1511, 1513, 1518, 1544, 1624, 1642, 1668, 1698, 1754, 3006, 3028, 3030, 3050, 3054, 3064, 3068, 3090, 3109, 3110, 3114, 3115, 3117, 3129, 3148, 3170, 3195, 3489, 3571, 3631, 3652, 3764, 3857
Zero-point energy: 1029.6 kJ/mol
Entropy at 298.15 K (vibrations below 60 cm^-1 counted as 60): 670.8 J/(mol K)
Rotational constants (GHz): 0.329, 0.175, 0.126

NCc1ccnc2cn[nH]c12, C7H8N4:

Vibrational wavenumbers, cm⁻¹: 94, 145, 203, 216, 267, 307, 374, 468, 507, 539, 586, 604, 618, 686, 705, 789, 838, 868, 874, 888, 947, 968, 985, 1050, 1081, 1098, 1113, 1181, 1231, 1264, 1289, 1304, 1349, 1376, 1398, 1421, 1436, 1486, 1508, 1548, 1630, 1652, 1663, 3011, 3061, 3169, 3187, 3264, 3501, 3589, 3666
Zero-point energy: 400.8 kJ/mol
Entropy at 298.15 K (vibrations below 60 cm^-1 counted as 60): 380.0 J/(mol K)
Rotational constants (GHz): 1.626, 1.253, 0.724

NCc1ccnnc1O[C@H]1CS[C@H](Br)N1, C8H11BrN4OS:

Vibrational wavenumbers, cm⁻¹: 23, 50, 56, 75, 97, 145, 146, 184, 213, 221, 252, 289, 320, 340, 427, 460, 513, 524, 531, 591, 606, 627, 666, 694, 754, 772, 796, 835, 854, 870, 880, 913, 964, 977, 1004, 1013, 1060, 1068, 1083, 1132, 1140, 1186, 1193, 1216, 1231, 1246, 1253, 1283, 1306, 1343, 1364, 1390, 1419, 1427, 1456, 1468, 1476, 1495, 1611, 1642, 1666, 3012, 3072, 3082, 3104, 3163, 3165, 3196, 3216, 3514, 3602, 3612
Zero-point energy: 523.8 kJ/mol
Entropy at 298.15 K (vibrations below 60 cm^-1 counted as 60): 514.7 J/(mol K)
Rotational constants (GHz): 0.902, 0.190, 0.164